## Conformers of O=[N+]([O-])c1cc2c(c(O)c1CNc1ncccc1Cl)OCCC2 (computed, gas phase, atoms numbered as in the SMILES, hydrogens last, ±0.1 kcal/mol)

| conformer | shape | energy above the lowest (kcal/mol) |
| --- | --- | --- |
| 1 | O1-N2-C4-C5 -39°; C7-C8-O9-H25 -2°; C8-C10-C11-N12 66°; C10-C11-N12-C13 66°; C11-N12-C13-N14 13° | 0.00 |
| 2 | O1-N2-C4-C5 139°; C7-C8-O9-H25 0°; C8-C10-C11-N12 67°; C10-C11-N12-C13 66°; C11-N12-C13-N14 13° | 0.04 |
| 3 | O1-N2-C4-C5 -30°; C7-C8-O9-H25 4°; C8-C10-C11-N12 127°; C10-C11-N12-C13 -64°; C11-N12-C13-N14 -12°; hydrogen bond N12-H···O3 2.28 Å | 1.29 |
| 4 | O1-N2-C4-C5 30°; C7-C8-O9-H25 -1°; C8-C10-C11-N12 -127°; C10-C11-N12-C13 63°; C11-N12-C13-N14 13°; hydrogen bond N12-H···O3 2.29 Å | 1.41 |
| 5 | O1-N2-C4-C5 146°; C7-C8-O9-H25 1°; C8-C10-C11-N12 -92°; C10-C11-N12-C13 140°; C11-N12-C13-N14 -8° | 2.18 |